## Vibrations of NC(=O)CC(=O)/N=C/c1ccco1, C8H8N2O3 (calculated, isolated molecules, harmonic)

Vibrational wavenumbers, cm⁻¹: 24, 38, 57, 66, 103, 151, 202, 263, 313, 323, 382, 440, 483, 504, 582, 606, 622, 655, 699, 722, 771, 802, 850, 893, 900, 904, 936, 958, 986, 1019, 1032, 1112, 1123, 1162, 1184, 1213, 1250, 1277, 1356, 1389, 1394, 1433, 1439, 1514, 1616, 1622, 1666, 1742, 1766, 3053, 3088, 3125, 3265, 3277, 3292, 3552, 3708
Zero-point energy: 412.1 kJ/mol
Entropy at 298.15 K (vibrations below 60 cm^-1 counted as 60): 463.1 J/(mol K)
Rotational constants (GHz): 2.945, 0.281, 0.268